**Computed bonds broken and formed (isolated molecules, 298.15 K, bond dissociation enthalpies in kJ/mol, ±3 kJ/mol)**

CCOC(=O)c1cccc(C(=O)O)c1 + C → CO + CCOC(=O)c1cccc(C=O)c1: ΔH 132 kJ/mol
  broken: O-C in CCOC(=O)c1cccc(C(=O)O)c1 459, C-H in C 438
  formed: O-C in CO 384, C-H in CCOC(=O)c1cccc(C=O)c1 381

CCOC(=O)c1cccc(C(C)=O)c1 + S → CC(=O)S + CCOC(=O)c1ccccc1: ΔH 9 kJ/mol
  broken: C-C in CCOC(=O)c1cccc(C(C)=O)c1 411, S-H in S 380
  formed: C-S in CC(=O)S 310, C-H in CCOC(=O)c1ccccc1 472

CCOC(=O)c1cccc(C(F)(F)F)c1 + [H][H] → CC + O=C(O)c1cccc(C(F)(F)F)c1: ΔH -70 kJ/mol
  broken: C-O in CCOC(=O)c1cccc(C(F)(F)F)c1 380, H-H in [H][H] 435
  formed: C-H in CC 423, O-H in O=C(O)c1cccc(C(F)(F)F)c1 462

CCOC(=O)c1cccc(C=O)c1 + O → CO + COC(=O)c1cccc(C=O)c1: ΔH 74 kJ/mol
  broken: C-C in CCOC(=O)c1cccc(C=O)c1 378, O-H in O 496
  formed: C-O in CO 384, C-H in COC(=O)c1cccc(C=O)c1 416

CCOC(=O)c1cccc(CN)c1 + Cl → CCOC(=O)c1cccc(CN)c1Cl + [H][H]: ΔH 83 kJ/mol
  broken: C-H in CCOC(=O)c1cccc(CN)c1 475, Cl-H in Cl 431
  formed: C-Cl in CCOC(=O)c1cccc(CN)c1Cl 388, H-H in [H][H] 435

CCOC(=O)c1cccc(N(C)C)c1 + [H][H] → CCO + CN(C)c1cccc(C=O)c1: ΔH 35 kJ/mol
  broken: O-C in CCOC(=O)c1cccc(N(C)C)c1 420, H-H in [H][H] 435
  formed: O-H in CCO 439, C-H in CN(C)c1cccc(C=O)c1 381

CCOC(=O)c1cccc(OC(C)=O)c1 + [H][H] → CC(=O)Oc1ccccc1 + CCOC=O: ΔH -1 kJ/mol
  broken: C-C in CCOC(=O)c1cccc(OC(C)=O)c1 450, H-H in [H][H] 435
  formed: C-H in CC(=O)Oc1ccccc1 472, C-H in CCOC=O 414